# Calculated isomers of C9H13NO3S (isolated molecules, 298.15 K, machine-learned potential, ±0.6 kcal/mol)

isomer: ΔH relative to the lowest isomer listed (kcal/mol)
CCc1nc(OC)ccc1S(C)(=O)=O: 0.0
C[S@](=O)COCOCc1ccncc1: 32.5